Acidities, computed (isolated molecules, 298.15 K, machine-learned potential, ±0.02 eV)

**O=C1CC(CO)CN1O**

ion formed: atom, deprotonation enthalpy (eV)
O=C1CC(CO)CN1[O-]: O, 15.293
O=C1[CH-]C(CO)CN1O: C, 15.472
O=C1CC(C[O-])CN1O: O, 15.648

**O=Cc1ccc(O)o1**

O=Cc1ccc([O-])o1: O, 13.930

**C#CCCC(Br)SC**

[C-]#CCCC(Br)SC: C, 16.123